# Isomers (computed, isolated molecules, 298.15 K, machine-learned potential, ±0.5 kcal/mol)

## C4H6BrF3N2O

| isomer | ΔH relative to the lowest isomer listed (kcal/mol) |
| --- | --- |
| O=C(NCBr)NCC(F)(F)F | 0.0 |
| N[C@@H](Br)C(=O)NCC(F)(F)F | 3.7 |
| N[C@@H](C(=O)NCBr)C(F)(F)F | 7.7 |

## C8H11O4P

| isomer | ΔH relative to the lowest isomer listed (kcal/mol) |
| --- | --- |
| COc1ccc(CP(=O)(O)O)cc1 | 23.4 |
| CO[P@@](=O)(O)OCc1ccccc1 | 14.5 |
| COCc1cccc(P(=O)(O)O)c1 | 30.1 |
| COP(=O)(OC)Oc1ccccc1 | 26.2 |
| CCc1cccc(OP(=O)(O)O)c1 | 0.0 |

## C11H12N4O3S2

| isomer | ΔH relative to the lowest isomer listed (kcal/mol) |
| --- | --- |
| O=S(=O)(c1nncs1)[C@@H]1Cc2cncnc2C[C@H]1CO | 0.0 |
| O=S(=O)(c1nncs1)[C@@H]1Cc2cncnc2C[C@@H]1CO | 1.3 |